## Calculated acidities of COC(=O)C1CCC(CN)C(OC)C1 (isolated molecules, 298.15 K, ±2 kJ/mol)

ion formed,atom,deprotonation enthalpy (kJ/mol)
COC(=O)[C-]1CCC(CN)C(OC)C1,C,1529
COC(=O)C1CCC(C[NH-])C(OC)C1,N,1633